Heats of reaction, computed (gas phase, 298.15 K, machine-learned potential, ±3 kJ/mol)

reaction	type	reaction enthalpy (kJ/mol)	Gibbs energy of reaction (kJ/mol)
CC(C)(C#N)C[N+](=O)[O-] + C ⇌ CC#N + CC(C)C[N+](=O)[O-]	exchange of groups with methane	-3.9	-11.2
CC(C)(C#N)C[N+](=O)[O-] + O ⇌ CC(C)(C[N+](=O)[O-])C(N)=O	addition of water to the C≡N bond	-84.1	-34.4
CC(C)(C#N)C[N+](=O)[O-] + ClCl ⇌ CC(C#N)(CCl)C[N+](=O)[O-] + Cl	chlorination of a saturated carbon	-108.3	-105.8
CC(C)(C#N)C[N+](=O)[O-] + C ⇌ CC + CC(C#N)C[N+](=O)[O-]	exchange of groups with methane	17.3	11.1
Nc1ccc(Cc2ccccc2)cc1 + C ⇌ Cc1ccc(N)cc1 + Cc1ccccc1	exchange of groups with methane	11.6	-3.8
Nc1ccc(Cc2ccccc2)cc1 + ClCl ⇌ Nc1ccc(Cc2ccccc2)cc1Cl + Cl	chlorination of the aromatic ring	-128.9	-125.1
Nc1ccc(Cc2ccccc2)cc1 + O[N+](=O)[O-] ⇌ Nc1ccc(Cc2ccccc2)cc1[N+](=O)[O-] + O	nitration of the aromatic ring with nitric acid	-138.0	-130.1
Nc1ccc(Cc2ccccc2)cc1 + ClCl ⇌ Nc1ccc(Cc2cccc(Cl)c2)cc1 + Cl	chlorination of the aromatic ring	-124.7	-121.4
FCc1ccncc1 + C ⇌ CF + Cc1ccncc1	exchange of groups with methane	13.2	6.6
FCc1ccncc1 + O[N+](=O)[O-] ⇌ O=[N+]([O-])c1cc(CF)ccn1 + O	nitration of the aromatic ring with nitric acid	-119.2	-113.5
FCc1ccncc1 + O[N+](=O)[O-] ⇌ O=[N+]([O-])c1cnccc1CF + O	nitration of the aromatic ring with nitric acid	-115.4	-106.4
FCc1ccncc1 + ClCl ⇌ FCc1ccncc1Cl + Cl	chlorination of the aromatic ring	-122.4	-119.1
O=CCC(=O)C=CO + CO ⇌ COC(O)CC(=O)C=CO	addition of methanol to the carbonyl group	-57.7	-2.4
O=CCC(=O)C=CO + C#N ⇌ N#CC(O)CC(=O)C=CO	addition of hydrogen cyanide to the carbonyl group	-66.3	-16.8
O=CCC(=O)C=CO + O ⇌ O=CCC(O)(O)C=CO	hydration of the carbonyl group	0.6	50.2
O=CCC(=O)C=CO + [H][H] ⇌ O=CCC(=O)CCO	hydrogenation of the C=C bond	-66.9	-32.9
O=CCCCCCC(F)(F)F + C ⇌ C=O + CCCCCCC(F)(F)F	exchange of groups with methane	45.5	38.6
O=CCCCCCC(F)(F)F + CN ⇌ CN=CCCCCCC(F)(F)F + O	imine formation with methylamine	-2.4	1.3
O=CCCCCCC(F)(F)F + ClCl ⇌ O=CC(Cl)CCCCC(F)(F)F + Cl	chlorination of a saturated carbon	-117.1	-115.7
O=CCCCCCC(F)(F)F + C ⇌ CCC=O + CCCCC(F)(F)F	exchange of groups with methane	10.0	-1.2
NC1CC([N+](=O)[O-])CCC1=O + O ⇌ NC1CC([N+](=O)[O-])CCC1(O)O	hydration of the carbonyl group	-49.1	5.5
NC1CC([N+](=O)[O-])CCC1=O + 3 [H][H] ⇌ NC1CCC(=O)C(N)C1 + 2 O	reduction of the nitro group with hydrogen	-437.4	-422.1
NC1CC([N+](=O)[O-])CCC1=O + NO ⇌ NC1CC([N+](=O)[O-])CCC1=NO + O	oxime formation	-47.7	-38.7
NC1CC([N+](=O)[O-])CCC1=O + ClCl ⇌ NC1CC([N+](=O)[O-])C(Cl)CC1=O + Cl	chlorination of a saturated carbon	-117.8	-115.0